## Calculated proton affinities of O=CC1CN1C1CCC1 (gas phase, 298.15 K, ±0.02 eV)

| ion formed | atom | proton affinity (eV) |
| --- | --- | --- |
| O=CC1C[NH+]1C1CCC1 | N | 9.667 |